Deprotonation enthalpies of CNc1[nH]cnc1C (computed, isolated molecules, 298.15 K, machine-learned potential, ±0.02 eV):

| ion formed | atom | deprotonation enthalpy (eV) |
| --- | --- | --- |
| CNc1[n-]cnc1C | N | 15.184 |
| C[N-]c1[nH]cnc1C | N | 15.888 |